Calculated conformers (isolated molecules, atoms numbered as in the SMILES, hydrogens last, ±0.4 kJ/mol)

C#CC[C@H](O)/C=C/CF

conformer: shape | ΔE (kJ/mol)
1: C2-C3-C4-O5 58°; C3-C4-O5-H14 -54°; C3-C4-C6-C7 130°; C6-C7-C8-F9 1° | 0.00
2: C2-C3-C4-O5 -57°; C3-C4-O5-H14 51°; C3-C4-C6-C7 -114°; C6-C7-C8-F9 -122° | 0.84
3: C2-C3-C4-O5 60°; C3-C4-O5-H14 -53°; C3-C4-C6-C7 -117°; C6-C7-C8-F9 -120° | 2.90
4: C2-C3-C4-O5 58°; C3-C4-O5-H14 -60°; C3-C4-C6-C7 -5°; C6-C7-C8-F9 -123° | 4.59
5: C2-C3-C4-O5 -172°; C3-C4-O5-H14 -70°; C3-C4-C6-C7 130°; C6-C7-C8-F9 -123° | 5.58

C#CC[C@H](O)/C=C/N

1: C2-C3-C4-O5 -172°; C3-C4-O5-H13 -167°; C3-C4-C6-C7 -125°; C6-C7-N8-H16 -19° | 0.00
2: C2-C3-C4-O5 -57°; C3-C4-O5-H13 49°; C3-C4-C6-C7 -118°; C6-C7-N8-H16 19° | 0.31
3: C2-C3-C4-O5 -172°; C3-C4-O5-H13 -167°; C3-C4-C6-C7 -122°; C6-C7-N8-H16 151° | 0.99
4: C2-C3-C4-O5 61°; C3-C4-O5-H13 -59°; C3-C4-C6-C7 -123°; C6-C7-N8-H16 18° | 2.72
5: C2-C3-C4-O5 60°; C3-C4-O5-H13 -57°; C3-C4-C6-C7 133°; C6-C7-N8-H16 -19° | 4.06

C#CC[C@H](O)/C=C/OC(F)(F)F

1: C2-C3-C4-O5 -59°; C3-C4-O5-H17 54°; C3-C4-C6-C7 120°; C6-C7-O8-C9 179°; C7-O8-C9-F10 180° | 0.00
2: C2-C3-C4-O5 -57°; C3-C4-O5-H17 51°; C3-C4-C6-C7 -118°; C6-C7-O8-C9 175°; C7-O8-C9-F10 -60° | 3.29
3: C2-C3-C4-O5 -173°; C3-C4-O5-H17 -173°; C3-C4-C6-C7 -120°; C6-C7-O8-C9 -174°; C7-O8-C9-F10 -179° | 4.05
4: C2-C3-C4-O5 60°; C3-C4-O5-H17 -55°; C3-C4-C6-C7 -124°; C6-C7-O8-C9 -175°; C7-O8-C9-F10 60° | 4.60
5: C2-C3-C4-O5 59°; C3-C4-O5-H17 -62°; C3-C4-C6-C7 -1°; C6-C7-O8-C9 -173°; C7-O8-C9-F10 59° | 5.72